# Calculated vibrations (gas phase, harmonic)

## N[C@H]1CCC[C@H]2COC[C@@H](B(O)O)[C@H]21, C9H18BNO3

Harmonic vibrations (cm^-1): 73, 108, 129, 144, 185, 228, 232, 288, 302, 313, 331, 351, 370, 411, 433, 466, 492, 544, 559, 617, 635, 676, 722, 779, 793, 811, 847, 863, 886, 898, 924, 941, 972, 974, 1016, 1030, 1047, 1069, 1073, 1099, 1117, 1124, 1130, 1136, 1147, 1202, 1211, 1227, 1266, 1270, 1279, 1290, 1311, 1330, 1339, 1346, 1360, 1372, 1380, 1384, 1391, 1403, 1415, 1426, 1434, 1449, 1497, 1501, 1501, 1513, 1517, 1663, 2960, 2988, 2990, 3000, 3005, 3017, 3030, 3036, 3047, 3077, 3091, 3094, 3096, 3097, 3486, 3574, 3715, 3846
Zero-point energy: 178.3 kcal/mol
Entropy at 298.15 K (vibrations below 60 cm^-1 counted as 60): 454.4 J/(mol K)
Rotational constants (GHz): 0.841, 0.716, 0.572

## N[C@H]1CCC[C@H]2COC[C@@H](B(O)O)[C@@H]21, C9H18BNO3

Harmonic vibrations (cm^-1): 55, 100, 120, 145, 155, 193, 245, 259, 283, 317, 327, 350, 384, 409, 421, 467, 477, 492, 507, 524, 546, 566, 600, 652, 830, 845, 862, 868, 894, 912, 937, 963, 984, 1006, 1009, 1035, 1039, 1061, 1084, 1097, 1104, 1125, 1132, 1159, 1169, 1190, 1199, 1221, 1236, 1244, 1275, 1314, 1317, 1321, 1341, 1359, 1363, 1376, 1380, 1382, 1387, 1397, 1402, 1416, 1425, 1427, 1487, 1492, 1499, 1503, 1509, 1654, 2960, 2967, 2986, 2995, 2998, 3004, 3012, 3014, 3022, 3062, 3066, 3079, 3090, 3096, 3483, 3575, 3853, 3902
Zero-point energy: 177.3 kcal/mol
Entropy at 298.15 K (vibrations below 60 cm^-1 counted as 60): 466.4 J/(mol K)
Rotational constants (GHz): 0.912, 0.616, 0.411

## C#Cc1cncnc1NC(=O)N[C@H]1C[C@@H]2CC[C@H](Br)[C@H]21, C14H15BrN4O

Harmonic vibrations (cm^-1): 17, 24, 31, 61, 86, 91, 104, 127, 140, 171, 186, 222, 235, 266, 271, 345, 355, 380, 406, 457, 481, 492, 518, 551, 580, 597, 621, 632, 650, 651, 685, 693, 714, 730, 772, 801, 813, 816, 838, 892, 911, 930, 938, 957, 960, 967, 1012, 1032, 1036, 1067, 1088, 1101, 1134, 1158, 1180, 1188, 1199, 1221, 1225, 1239, 1245, 1258, 1262, 1276, 1281, 1299, 1315, 1317, 1324, 1364, 1383, 1412, 1415, 1423, 1449, 1487, 1491, 1513, 1529, 1585, 1618, 1632, 1781, 2166, 3020, 3045, 3060, 3077, 3078, 3095, 3102, 3112, 3134, 3158, 3189, 3192, 3456, 3488, 3592
Zero-point energy: 173.9 kcal/mol
Entropy at 298.15 K (vibrations below 60 cm^-1 counted as 60): 580.6 J/(mol K)
Rotational constants (GHz): 0.425, 0.150, 0.122

## c1cc2c3c(ccc2nn1)CCCC3, C12H12N2

Harmonic vibrations (cm^-1): 80, 101, 152, 213, 230, 291, 311, 388, 400, 439, 447, 496, 532, 542, 562, 624, 671, 698, 739, 788, 835, 847, 860, 870, 891, 902, 926, 988, 993, 995, 1019, 1058, 1093, 1105, 1108, 1126, 1161, 1172, 1208, 1218, 1231, 1281, 1290, 1306, 1320, 1352, 1376, 1384, 1397, 1424, 1436, 1477, 1485, 1495, 1498, 1507, 1521, 1593, 1626, 1662, 3013, 3017, 3028, 3034, 3066, 3070, 3089, 3091, 3173, 3196, 3212, 3213
Zero-point energy: 135.7 kcal/mol
Entropy at 298.15 K (vibrations below 60 cm^-1 counted as 60): 415.5 J/(mol K)
Rotational constants (GHz): 1.566, 0.525, 0.400

## CCc1cc(/N=C/c2ccnc(N)c2)cnc1/C=N/O, C14H15N5O

Harmonic vibrations (cm^-1): 23, 28, 41, 65, 100, 106, 126, 139, 152, 181, 200, 210, 236, 265, 286, 315, 347, 377, 393, 401, 410, 433, 462, 478, 508, 517, 536, 568, 580, 595, 628, 662, 674, 746, 755, 787, 795, 826, 827, 865, 890, 927, 939, 957, 979, 983, 986, 989, 997, 1021, 1026, 1075, 1082, 1095, 1148, 1163, 1199, 1223, 1236, 1277, 1286, 1294, 1307, 1313, 1314, 1354, 1362, 1397, 1409, 1436, 1443, 1476, 1492, 1494, 1505, 1513, 1523, 1587, 1608, 1635, 1640, 1663, 1674, 1682, 3041, 3043, 3052, 3109, 3125, 3133, 3142, 3166, 3177, 3182, 3201, 3201, 3585, 3705, 3840
Zero-point energy: 174.3 kcal/mol
Entropy at 298.15 K (vibrations below 60 cm^-1 counted as 60): 578.3 J/(mol K)
Rotational constants (GHz): 1.078, 0.110, 0.102